Bond lengths and angles of C#C[C@@H]1C[C@H](/C=N/O)C[C@H]1N(C)CCC (computed, gas phase, atoms numbered as in the SMILES, hydrogens last):

bond	length (Å)
C1#C2	1.206
C2-C3	1.457
C3-C4	1.533
C4-C5	1.530
C5-C6	1.487
C6=N7	1.273
N7-O8	1.404
C5-C9	1.535
C9-C10	1.545
C10-N11	1.455
N11-C12	1.453
N11-C13	1.459
C13-C14	1.524
C14-C15	1.521
C10-C3	1.567
C1-H16	1.061
C3-H17	1.093
C4-H18	1.089
C4-H19	1.093
C5-H20	1.092
C6-H21	1.090
O8-H22	0.959
C9-H23	1.092
C9-H24	1.088
C10-H25	1.090
C12-H26	1.088
C12-H27	1.089
C12-H28	1.099
C13-H29	1.092
C13-H30	1.101
C14-H31	1.092
C14-H32	1.091
C15-H33	1.089
C15-H34	1.088
C15-H35	1.091

angle	value (degrees)
C1-C2-C3	178.0
C2-C3-C4	113.3
C2-C3-C10	113.9
C4-C3-C10	104.4
C3-C4-C5	103.0
C4-C5-C6	113.5
C4-C5-C9	102.5
C6-C5-C9	113.2
C5-C6-N7	120.0
C6-N7-O8	110.6
C5-C9-C10	106.8
C9-C10-N11	112.6
C9-C10-C3	104.8
N11-C10-C3	116.4